**Bond dissociation enthalpy by substituent, computed (isolated molecules, 298.15 K, from a machine-learned potential, ±0.4 kcal/mol)**

substituent,molecule,product,bond dissociation enthalpy (kcal/mol)
4-cyanophenyl,N#Cc1ccc(CPC2CCC2)cc1,N#Cc1ccc([CH]PC2CCC2)cc1 + [H],86.6
carboxy,O=C(O)CPC1CCC1,O=C(O)[CH]PC1CCC1 + [H],90.3
methoxycarbonyl,COC(=O)CPC1CCC1,COC(=O)[CH]PC1CCC1 + [H],90.8
dimethylphosphino,CP(C)CPC1CCC1,CP(C)[CH]PC1CCC1 + [H],91.8
hydroxymethyl,OCCPC1CCC1,OC[CH]PC1CCC1 + [H],96.1
benzyl,c1ccc(CCPC2CCC2)cc1,[CH](Cc1ccccc1)PC1CCC1 + [H],96.2
H,CPC1CCC1,[CH2]PC1CCC1 + [H],97.1

substituent,molecule,product,bond dissociation enthalpy (kcal/mol)
fluoro,O=C(CF)CS,O=C([CH]S)CF + [H],80.3
methoxy,COCC(=O)CS,COCC(=O)[CH]S + [H],80.6
cyano,N#CCC(=O)CS,N#CCC(=O)[CH]S + [H],80.6
formyl,O=CCC(=O)CS,O=CCC(=O)[CH]S + [H],80.8
ethynyl,C#CCC(=O)CS,C#CCC(=O)[CH]S + [H],80.9
hydroxy,O=C(CO)CS,O=C([CH]S)CO + [H],80.9
azido,[N-]=[N+]=NCC(=O)CS,[N-]=[N+]=NCC(=O)[CH]S + [H],81.0
dimethylamino,CN(C)CC(=O)CS,CN(C)CC(=O)[CH]S + [H],81.0
vinyl,C=CCC(=O)CS,C=CCC(=O)[CH]S + [H],81.6
H,CC(=O)CS,CC(=O)[CH]S + [H],81.6
cyclopropyl,O=C(CS)CC1CC1,O=C([CH]S)CC1CC1 + [H],82.0
benzyl,O=C(CS)CCc1ccccc1,O=C([CH]S)CCc1ccccc1 + [H],82.2

substituent,molecule,product,bond dissociation enthalpy (kcal/mol)
bromo,CC(O)C(=O)OCBr,C[C](O)C(=O)OCBr + [H],81.3
hydroxy,CC(O)C(=O)OCO,C[C](O)C(=O)OCO + [H],81.4
acetamido,CC(=O)NCOC(=O)C(C)O,C[C](O)C(=O)OCNC(C)=O + [H],81.6
trifluoromethyl,CC(O)C(=O)OCC(F)(F)F,C[C](O)C(=O)OCC(F)(F)F + [H],81.7
carbamoyl,CC(O)C(=O)OCC(N)=O,C[C](O)C(=O)OCC(N)=O + [H],81.7
methoxy,COCOC(=O)C(C)O,COCOC(=O)[C](C)O + [H],81.9
amino,CC(O)C(=O)OCN,C[C](O)C(=O)OCN + [H],82.0
H,COC(=O)C(C)O,COC(=O)[C](C)O + [H],82.2
acetyl,CC(=O)COC(=O)C(C)O,C[C](O)C(=O)OCC(C)=O + [H],82.3
tert-butyl,CC(O)C(=O)OCC(C)(C)C,C[C](O)C(=O)OCC(C)(C)C + [H],82.3
cyclopropyl,CC(O)C(=O)OCC1CC1,C[C](O)C(=O)OCC1CC1 + [H],82.3
isopropyl,CC(C)COC(=O)C(C)O,C[C](O)C(=O)OCC(C)C + [H],82.4